A relaxed molecule, calculated positions (pm). Atoms in the order of the SMILES, hydrogens last

atom	x (pm)	y (pm)	z (pm)
C1	-16.5	-138.9	344.3
N2	-5.8	-103.3	203.9
C3	99.4	-180.1	138.6
C4	15.4	38.2	185.9
C5	-25.5	82.6	47.1
O6	17.6	181.8	-6.6
S7	-147.3	-23.4	-26.9
C8	-157.5	62.9	-183.1
S9	-20.2	25.3	-295.9
C10	54.2	182.5	-325.6
O11	-79.7	-19.8	-418.5
O12	75.7	-56.9	-228.0
H13	-36.6	-245.6	352.6
H14	75.5	-116.8	400.3
H15	-99.0	-84.6	389.9
H16	76.2	-286.1	145.7
H17	105.4	-153.4	33.1
H18	197.4	-162.3	185.3
H19	-48.0	93.5	255.7
H20	119.1	70.7	201.8
H21	-159.9	170.6	-167.6
H22	-247.3	29.5	-234.4
H23	91.2	221.7	-231.4
H24	-19.2	248.6	-370.9
H25	135.4	163.0	-395.3

Bonds of each atom but hydrogen, with their lengths:
C1: N2 145.2, H13 108.9, H14 109.9, H15 108.8
N2: C1 145.2, C3 145.7, C4 144.2
C3: N2 145.7, H16 108.7, H17 109.0, H18 110.0
C4: N2 144.2, C5 151.4, H19 109.3, H20 109.8
C5: C4 151.4, O6 120.8, S7 177.6
O6: C5 120.8
S7: C5 177.6, C8 178.7
C8: S7 178.7, S9 181.6, H21 108.8, H22 108.7
S9: C8 181.6, C10 176.4, O11 143.5, O12 143.4
C10: S9 176.4, H23 108.5, H24 108.7, H25 108.8
O11: S9 143.5
O12: S9 143.4

Double bonds: C5=O6, S9=O11, S9=O12

SMILES: CN(C)CC(=O)SCS(C)(=O)=O